# Bond dissociation enthalpy by substituent, calculated (isolated molecules, 298.15 K, ±1.8 kJ/mol)

{"substituent": "4-nitrophenyl", "molecule": "O=C(F)Cc1ccc([N+](=O)[O-])cc1", "product": "O=[C]F + [CH2]c1ccc([N+](=O)[O-])cc1", "bond_dissociation_enthalpy_kj_per_mol": 341.3}
{"substituent": "propynyl", "molecule": "CC#CCC(=O)F", "product": "[CH2]C#CC + O=[C]F", "bond_dissociation_enthalpy_kj_per_mol": 342.6}
{"substituent": "4-chlorophenyl", "molecule": "O=C(F)Cc1ccc(Cl)cc1", "product": "O=[C]F + [CH2]c1ccc(Cl)cc1", "bond_dissociation_enthalpy_kj_per_mol": 344.3}
{"substituent": "formyl", "molecule": "O=CCC(=O)F", "product": "[CH2]C=O + O=[C]F", "bond_dissociation_enthalpy_kj_per_mol": 360.9}
{"substituent": "carboxy", "molecule": "O=C(O)CC(=O)F", "product": "[CH2]C(=O)O + O=[C]F", "bond_dissociation_enthalpy_kj_per_mol": 369.3}
{"substituent": "acetamido", "molecule": "CC(=O)NCC(=O)F", "product": "[CH2]NC(C)=O + O=[C]F", "bond_dissociation_enthalpy_kj_per_mol": 372.0}
{"substituent": "carbamoyl", "molecule": "NC(=O)CC(=O)F", "product": "[CH2]C(N)=O + O=[C]F", "bond_dissociation_enthalpy_kj_per_mol": 386.2}
{"substituent": "fluoro", "molecule": "O=C(F)CF", "product": "O=[C]F + [CH2]F", "bond_dissociation_enthalpy_kj_per_mol": 388.7}
{"substituent": "methylsulfonyl", "molecule": "CS(=O)(=O)CC(=O)F", "product": "[CH2]S(C)(=O)=O + O=[C]F", "bond_dissociation_enthalpy_kj_per_mol": 391.4}
{"substituent": "methyl", "molecule": "CCC(=O)F", "product": "[CH2]C + O=[C]F", "bond_dissociation_enthalpy_kj_per_mol": 405.6}
{"substituent": "allyl", "molecule": "C=CCCC(=O)F", "product": "[CH2]CC=C + O=[C]F", "bond_dissociation_enthalpy_kj_per_mol": 406.3}
{"substituent": "propargyl", "molecule": "C#CCCC(=O)F", "product": "C#CC[CH2] + O=[C]F", "bond_dissociation_enthalpy_kj_per_mol": 406.6}
{"substituent": "methoxymethyl", "molecule": "COCCC(=O)F", "product": "[CH2]COC + O=[C]F", "bond_dissociation_enthalpy_kj_per_mol": 406.7}
{"substituent": "benzyl", "molecule": "O=C(F)CCc1ccccc1", "product": "O=[C]F + [CH2]Cc1ccccc1", "bond_dissociation_enthalpy_kj_per_mol": 407.1}
{"substituent": "H", "molecule": "CC(=O)F", "product": "[CH3] + O=[C]F", "bond_dissociation_enthalpy_kj_per_mol": 408.5}
{"substituent": "trimethylsilyl", "molecule": "C[Si](C)(C)CC(=O)F", "product": "[CH2][Si](C)(C)C + O=[C]F", "bond_dissociation_enthalpy_kj_per_mol": 410.0}
{"substituent": "2-hydroxyethyl", "molecule": "O=C(F)CCCO", "product": "O=[C]F + [CH2]CCO", "bond_dissociation_enthalpy_kj_per_mol": 410.2}